Bond dissociation enthalpies of C=CC(C=O)CC(C=C)COC (computed, gas phase, 298.15 K, from a machine-learned potential, ±0.5 kcal/mol)

bond: radicals formed | bond dissociation enthalpy (kcal/mol)
C-H: [CH]=CC(C=O)CC(C=C)COC + [H] | 111.3
C-H: [CH]=CC(COC)CC(C=C)C=O + [H] | 111.2
C-H: C=[C]C(COC)CC(C=C)C=O + [H] | 107.6
C-H: C=[C]C(C=O)CC(C=C)COC + [H] | 107.1
C-C: C=CC(C=O)C[CH]COC + [CH]=C | 100.0
C-H: C=CC([CH]C(C=C)COC)C=O + [H] | 99.9
C-H: [CH2]OCC(C=C)CC(C=C)C=O + [H] | 96.3
C-H: C=CC([CH]OC)CC(C=C)C=O + [H] | 95.0
C-C: [CH]=C + C=CC(C[CH]C=O)COC | 89.5
C-H: C=CC([C]=O)CC(C=C)COC + [H] | 88.9
C-O: [CH2]C(C=C)CC(C=C)C=O + C[O] | 85.9
C-O: C=CC(C=O)CC(C=C)C[O] + [CH3] | 83.3
C-H: C=C[C](COC)CC(C=C)C=O + [H] | 83.3
C-H: C=C[C](C=O)CC(C=C)COC + [H] | 80.1
C-C: [CH2]C(C=C)C=O + C=C[CH]COC | 76.4
C-C: C=C[CH]CC(C=C)C=O + [CH2]OC | 72.5
C-C: C=C[CH]C=O + [CH2]C(C=C)COC | 70.0
C-C: C=C[CH]CC(C=C)COC + [CH]=O | 68.4